Proton affinities of N#Cc1cc(C(CO)C(N)=O)c(C=NO)cc1C(F)F (computed, gas phase, 298.15 K, ±0.7 kcal/mol)

ion formed: atom | proton affinity (kcal/mol)
N#Cc1cc(C(CO)C(N)=[OH+])c(C=NO)cc1C(F)F: O | 217.4
N#Cc1cc(C(CO)C(N)=O)c(C=[NH+]O)cc1C(F)F: N | 213.2
[NH+]#Cc1cc(C(CO)C(N)=O)c(C=NO)cc1C(F)F: N | 195.1